# Calculated bond dissociation enthalpies of COC(=O)c1ccnc(OC)c1 (gas phase, 298.15 K, ±2 kJ/mol)

{"bond": "C-O", "radicals_formed": "COC(=O)c1ccnc([O])c1 + [CH3] (methyl radical)", "bond_dissociation_enthalpy_kj_per_mol": 310.8}
{"bond": "C-O", "radicals_formed": "[CH3] (methyl radical) + COc1cc(C([O])=O)ccn1", "bond_dissociation_enthalpy_kj_per_mol": 370.4}
{"bond": "C-H", "radicals_formed": "[CH2]Oc1cc(C(=O)OC)ccn1 + [H] (hydrogen atom)", "bond_dissociation_enthalpy_kj_per_mol": 412.1}
{"bond": "C-H", "radicals_formed": "[CH2]OC(=O)c1ccnc(OC)c1 + [H] (hydrogen atom)", "bond_dissociation_enthalpy_kj_per_mol": 415.8}
{"bond": "C-O", "radicals_formed": "C[O] (methoxy radical) + COc1cc([C]=O)ccn1", "bond_dissociation_enthalpy_kj_per_mol": 423.7}
{"bond": "C-O", "radicals_formed": "COC(=O)c1c[c]ncc1 + C[O] (methoxy radical)", "bond_dissociation_enthalpy_kj_per_mol": 438.5}
{"bond": "C-C", "radicals_formed": "CO[C]=O + COc1c[c]ccn1", "bond_dissociation_enthalpy_kj_per_mol": 443.7}
{"bond": "C-H", "radicals_formed": "COC(=O)c1c[c]nc(OC)c1 + [H] (hydrogen atom)", "bond_dissociation_enthalpy_kj_per_mol": 454.1}
{"bond": "C-H", "radicals_formed": "COC(=O)c1[c]c(OC)ncc1 + [H] (hydrogen atom)", "bond_dissociation_enthalpy_kj_per_mol": 484.2}
{"bond": "C-H", "radicals_formed": "COC(=O)c1[c]cnc(OC)c1 + [H] (hydrogen atom)", "bond_dissociation_enthalpy_kj_per_mol": 484.7}